Computed electron affinities of radicals (gas phase, 298.15 K, ±0.6 kcal/mol):

radical,anion,electron affinity (kcal/mol)
[CH2]C(=O)Nc1cocc1C(=O)OC,[CH2-]C(=O)Nc1cocc1C(=O)OC,41.7
C=CCC=C(C)[O],C=CCC=C(C)[O-],42.3
COC(=O)c1cocc1[N]C(C)=O,COC(=O)c1cocc1[N-]C(C)=O,64.7